Electron affinities of radicals, calculated (gas phase, 298.15 K, ±2 kJ/mol):

radical                             anion                                electron affinity (kJ/mol)
C=CCNC(=O)[C](N)C(C)C               C=CCNC(=O)[C-](N)C(C)C               101
C=CCNC(=O)C([NH])C(C)C              C=CCNC(=O)C([NH-])C(C)C              164
CS(=O)(=O)CNC(=O)[C](N)Cc1ccccc1    CS(=O)(=O)CNC(=O)[C-](N)Cc1ccccc1    165
O=C([CH]O)CCCl                      O=C([CH-]O)CCCl                      171
O=C[CH]C=CO                         O=C[CH-]C=CO                         182
CS(=O)(=O)[CH]NC(=O)C(N)Cc1ccccc1   CS(=O)(=O)[CH-]NC(=O)C(N)Cc1ccccc1   200
[O]C=CCC=O                          O=CCC=C[O-]                          217
[CH2]S(=O)(=O)CNC(=O)C(N)Cc1ccccc1  [CH2-]S(=O)(=O)CNC(=O)C(N)Cc1ccccc1  240
[O]CC(=O)CCCl                       O=C(C[O-])CCCl                       254
C=CC[N]C(=O)C(N)C(C)C               C=CC[N-]C(=O)C(N)C(C)C               290
CC(=O)O[C](C(=O)O)C(=O)O            CC(=O)O[C-](C(=O)O)C(=O)O            307
CS(=O)(=O)C[N]C(=O)C(N)Cc1ccccc1    CS(=O)(=O)C[N-]C(=O)C(N)Cc1ccccc1    360
CC(=O)OC(C([O])=O)C(=O)O            CC(=O)OC(C(=O)[O-])C(=O)O            467